Geometry, computed (gas phase, Å, at the energy minimum)

CS(=O)(=O)[C@H]1CC[C@H]2CC[C@@H](B(O)O)[C@@H]2SCN1, C10H20BNO4S2

Rotational constants (GHz): 0.619, 0.199, 0.186

38
C10H20BNO4S2
C -1.0664 -2.9432 -3.6707
S -1.2572 -2.6516 -1.9401
O -0.0623 -3.1011 -1.2779
O -2.5325 -3.1712 -1.5343
C -1.3261 -0.8506 -1.7962
C -1.6501 -0.5201 -0.3353
C -1.7101 0.9973 -0.1055
C -0.6958 1.5407 0.8941
C -0.9793 1.2896 2.3728
C 0.3412 1.6620 3.0813
C 1.4447 1.6247 1.9861
B 2.8009 0.9164 2.3848
O 3.0766 0.7119 3.7039
O 3.7172 0.5021 1.4645
C 0.7228 0.9918 0.7813
S 1.5449 1.2826 -0.8033
C 1.1216 -0.2363 -1.7320
N -0.1495 -0.2864 -2.4167
H -0.1487 -2.4791 -4.0139
H -1.0217 -4.0252 -3.7721
H -1.9346 -2.5518 -4.1936
H -2.1781 -0.5655 -2.4169
H -0.9128 -0.9970 0.3105
H -2.6021 -0.9934 -0.1015
H -1.5471 1.5101 -1.0568
H -2.7099 1.2829 0.2239
H -0.6236 2.6235 0.7424
H -1.8313 1.8629 2.7361
H -1.2093 0.2313 2.5234
H 0.5695 0.9757 3.8934
H 0.2774 2.6575 3.5174
H 1.6893 2.6563 1.7029
H 3.9315 0.2900 3.8176
H 3.4241 0.6782 0.5616
H 0.7107 -0.0936 0.9134
H 1.2128 -1.0959 -1.0726
H 1.9173 -0.2993 -2.4732
H -0.3543 0.5740 -2.8988

C=C(C[C@](C)(CN)c1ncc(N)s1)C(C)=O, C11H17N3OS

Rotational constants (GHz): 0.572, 0.518, 0.332

33
C11H17N3OS
C -1.0565 -0.0446 -2.9308
C -1.1976 -0.1823 -1.6078
C -0.7180 -1.3956 -0.8662
C 0.6774 -1.2118 -0.2113
C 1.7441 -0.9849 -1.2771
C 0.9738 -2.4950 0.5753
N 2.2881 -2.4646 1.2068
C 0.6250 -0.0226 0.7152
N 0.8899 1.1974 0.3584
C 0.6007 2.0909 1.3648
C 0.1092 1.5495 2.5135
N -0.1922 2.1649 3.7317
S 0.0232 -0.1648 2.3465
C -1.8929 0.8731 -0.8053
C -1.9543 2.2771 -1.3491
O -2.4059 0.5895 0.2606
H -0.6043 -0.8270 -3.5249
H -1.3933 0.8382 -3.4542
H -1.4443 -1.6410 -0.0895
H -0.6517 -2.2402 -1.5548
H 1.5585 -0.0629 -1.8209
H 2.7271 -0.9312 -0.8176
H 1.7354 -1.8215 -1.9786
H 0.1502 -2.6706 1.2813
H 0.9613 -3.3241 -0.1342
H 2.2903 -1.8202 1.9874
H 2.5172 -3.3754 1.5793
H 0.7696 3.1454 1.2068
H -0.0998 3.1677 3.6720
H -1.1126 1.9301 4.0722
H -0.9560 2.6186 -1.6174
H -2.5783 2.3143 -2.2422
H -2.3833 2.9235 -0.5898

FC(F)[C@H]1C[C@H]1CCC[C@@H]1CNc2ccccc21, C15H19F2N

Rotational constants (GHz): 0.566, 0.332, 0.309

37
C15H19F2N
F 3.1675 -0.8837 0.0593
C 2.6170 -0.0541 -0.8763
F 3.3067 -0.2852 -2.0338
C 2.7740 1.3605 -0.4537
C 1.9766 2.4301 -1.1485
C 1.6714 2.0855 0.2786
C 0.3644 1.4176 0.6239
C 0.4748 0.5037 1.8423
C -0.8517 -0.0638 2.3510
C -1.4753 -1.2136 1.5442
C -0.5073 -2.3928 1.3025
N 0.0001 -2.1772 -0.0604
C -0.9660 -1.4476 -0.7574
C -1.0388 -1.2111 -2.1239
C -2.0384 -0.3542 -2.5878
C -2.9353 0.2489 -1.7116
C -2.8438 0.0042 -0.3386
C -1.8582 -0.8431 0.1312
H 1.5880 -0.3706 -1.0328
H 3.7909 1.6029 -0.1776
H 1.2573 2.1036 -1.8874
H 2.4795 3.3563 -1.3786
H 2.0317 2.7845 1.0229
H -0.0071 0.8699 -0.2415
H -0.3793 2.1951 0.8224
H 0.9248 1.0810 2.6549
H 1.1731 -0.3077 1.6262
H -0.6997 -0.4343 3.3681
H -1.5857 0.7444 2.4242
H -2.3473 -1.5613 2.1001
H 0.3141 -2.4065 2.0184
H -1.0479 -3.3408 1.3731
H 0.3640 -2.9929 -0.5260
H -0.3399 -1.6699 -2.8108
H -2.1161 -0.1605 -3.6486
H -3.7032 0.9051 -2.0946
H -3.5351 0.4777 0.3469